Calculated effects of one substituent (gas phase, 298.15 K, machine-learned potential, ±0.5 kcal/mol)

**Bond dissociation enthalpy**

| substituent | molecule | product | bond dissociation enthalpy (kcal/mol) |
| --- | --- | --- | --- |
| amino | COCC#CCN | [CH2]OC + [C]#CCN | 118.7 |
| isopropyl | COCC#CCC(C)C | [CH2]OC + [C]#CCC(C)C | 119.0 |
| tert-butyl | COCC#CCC(C)(C)C | [CH2]OC + [C]#CCC(C)(C)C | 119.2 |
| acetyl | COCC#CCC(C)=O | [CH2]OC + [C]#CCC(C)=O | 119.7 |
| cyano | COCC#CCC#N | [CH2]OC + [C]#CCC#N | 120.5 |

**Deprotonation enthalpy**

| substituent | molecule | product | deprotonation enthalpy (kcal/mol) |
| --- | --- | --- | --- |
| methylsulfonyl | CS(=O)(=O)C1CCN(S)C(=O)C1 | CS(=O)(=O)C1[CH-]C(=O)N(S)CC1 | 348.8 |
| nitro | O=C1CC([N+](=O)[O-])CCN1S | O=C1[CH-]C([N+](=O)[O-])CCN1S | 350.0 |
| fluoro | O=C1CC(F)CCN1S | O=C1[CH-]C(F)CCN1S | 355.1 |
| acetamido | CC(=O)NC1CCN(S)C(=O)C1 | CC(=O)NC1[CH-]C(=O)N(S)CC1 | 355.4 |
| methoxy | COC1CCN(S)C(=O)C1 | COC1[CH-]C(=O)N(S)CC1 | 359.7 |

**Hydrolysis of the C(=O)-O bond with O**

| substituent | molecule | product | reaction enthalpy (kcal/mol) |
| --- | --- | --- | --- |
| dimethylamino | CC(CC(=O)O)OC(=O)CN(C)C | CC(O)CC(=O)O + CN(C)CC(=O)O | 0.3 |
| H | CC(=O)OC(C)CC(=O)O | CC(=O)O + CC(O)CC(=O)O | 1.3 |
| mercapto | CC(CC(=O)O)OC(=O)CS | CC(O)CC(=O)O + O=C(O)CS | 2.1 |
| bromo | CC(CC(=O)O)OC(=O)CBr | CC(O)CC(=O)O + O=C(O)CBr | 2.7 |
| methylsulfonyl | CC(CC(=O)O)OC(=O)CS(C)(=O)=O | CC(O)CC(=O)O + CS(=O)(=O)CC(=O)O | 3.3 |